Vibrations (calculated, gas phase, harmonic)

**FC(F)(F)O[C@@H]1CCCCC[C@H]1/C=C/c1nnsn1, C11H14F3N3OS**

Vibrational wavenumbers, cm⁻¹: 21, 29, 35, 52, 70, 75, 95, 126, 170, 195, 241, 252, 270, 295, 314, 331, 382, 393, 435, 456, 487, 511, 516, 553, 562, 612, 632, 657, 678, 735, 742, 792, 823, 833, 853, 859, 872, 886, 901, 930, 960, 986, 1003, 1011, 1037, 1058, 1066, 1095, 1131, 1138, 1163, 1177, 1182, 1211, 1227, 1253, 1259, 1269, 1284, 1309, 1320, 1326, 1330, 1353, 1360, 1363, 1377, 1395, 1396, 1404, 1409, 1432, 1490, 1491, 1494, 1495, 1504, 1512, 1712, 3018, 3022, 3025, 3034, 3044, 3047, 3060, 3071, 3076, 3081, 3083, 3108, 3150, 3192
Zero-point energy: 6.922 eV
Entropy at 298.15 K (vibrations below 60 cm^-1 counted as 60): 566.2 J/(mol K)
Rotational constants (GHz): 0.487, 0.192, 0.151

**FC(F)(F)O[C@@H]1CCCCC[C@H]1/C=C\c1nnsn1, C11H14F3N3OS**

Vibrational wavenumbers, cm⁻¹: 16, 34, 43, 56, 64, 76, 121, 135, 169, 212, 223, 244, 262, 317, 326, 356, 372, 430, 457, 480, 492, 509, 561, 566, 575, 622, 633, 643, 678, 709, 731, 793, 811, 817, 841, 858, 866, 883, 901, 909, 969, 992, 1004, 1017, 1032, 1050, 1069, 1085, 1115, 1138, 1166, 1169, 1175, 1195, 1221, 1252, 1262, 1271, 1293, 1297, 1304, 1313, 1328, 1332, 1369, 1381, 1394, 1396, 1404, 1413, 1423, 1443, 1484, 1491, 1495, 1503, 1504, 1507, 1693, 3015, 3023, 3031, 3034, 3040, 3058, 3066, 3075, 3078, 3083, 3086, 3106, 3148, 3201
Zero-point energy: 6.930 eV
Entropy at 298.15 K (vibrations below 60 cm^-1 counted as 60): 561.5 J/(mol K)
Rotational constants (GHz): 0.469, 0.216, 0.169

**CC[C@@H](N)C(=O)OCN, C5H12N2O2**

Vibrational wavenumbers, cm⁻¹: 44, 68, 89, 133, 188, 200, 227, 244, 312, 333, 357, 437, 474, 544, 701, 765, 790, 808, 860, 896, 921, 944, 990, 1023, 1058, 1106, 1171, 1179, 1210, 1256, 1290, 1323, 1342, 1383, 1402, 1409, 1416, 1436, 1494, 1502, 1506, 1518, 1671, 1673, 1774, 3030, 3042, 3068, 3087, 3109, 3113, 3141, 3174, 3496, 3543, 3578, 3638
Zero-point energy: 4.990 eV
Entropy at 298.15 K (vibrations below 60 cm^-1 counted as 60): 424.1 J/(mol K)
Rotational constants (GHz): 2.941, 0.904, 0.786

**CC(C)(C)[C@@H](CC(N)=O)C(=O)O, C8H15NO3**

Vibrational wavenumbers, cm⁻¹: 15, 37, 63, 87, 130, 177, 223, 250, 254, 282, 289, 310, 315, 340, 354, 402, 412, 465, 496, 552, 583, 611, 637, 669, 720, 818, 844, 882, 943, 955, 957, 965, 1018, 1048, 1062, 1093, 1126, 1170, 1205, 1244, 1265, 1272, 1290, 1318, 1347, 1404, 1409, 1418, 1436, 1439, 1460, 1487, 1492, 1495, 1513, 1518, 1526, 1632, 1770, 1797, 3030, 3033, 3037, 3065, 3087, 3104, 3105, 3111, 3113, 3117, 3119, 3122, 3601, 3736, 3766
Zero-point energy: 6.289 eV
Entropy at 298.15 K (vibrations below 60 cm^-1 counted as 60): 483.0 J/(mol K)
Rotational constants (GHz): 1.288, 0.698, 0.576

**CCN[C@@]1(NN)CC[C@@H]1CO, C7H17N3O**

Vibrational wavenumbers, cm⁻¹: 57, 97, 129, 149, 158, 188, 230, 259, 291, 294, 348, 382, 394, 406, 440, 503, 586, 630, 685, 724, 754, 811, 823, 840, 893, 922, 948, 971, 979, 999, 1015, 1071, 1092, 1115, 1145, 1156, 1163, 1175, 1197, 1204, 1238, 1243, 1267, 1287, 1293, 1311, 1331, 1363, 1389, 1416, 1421, 1432, 1474, 1476, 1495, 1496, 1506, 1508, 1509, 1538, 1707, 2959, 3019, 3039, 3061, 3068, 3073, 3079, 3092, 3113, 3133, 3134, 3152, 3430, 3517, 3524, 3536, 3760
Zero-point energy: 6.919 eV
Entropy at 298.15 K (vibrations below 60 cm^-1 counted as 60): 443.1 J/(mol K)
Rotational constants (GHz): 1.672, 0.792, 0.628

**C[Si](C)(C)C[C@@](N)(C#N)c1cccs1, C10H16N2SSi**

Vibrational wavenumbers, cm⁻¹: 48, 62, 70, 95, 119, 137, 146, 157, 174, 181, 193, 209, 215, 230, 232, 256, 291, 357, 368, 391, 445, 509, 571, 582, 634, 640, 652, 679, 683, 704, 712, 716, 725, 769, 785, 805, 850, 856, 865, 871, 880, 884, 924, 947, 1028, 1063, 1094, 1104, 1175, 1232, 1243, 1269, 1290, 1293, 1300, 1337, 1391, 1446, 1454, 1458, 1459, 1468, 1472, 1475, 1476, 1569, 1652, 2272, 3010, 3026, 3026, 3030, 3068, 3104, 3109, 3109, 3111, 3119, 3124, 3217, 3231, 3255, 3486, 3580
Zero-point energy: 6.524 eV
Entropy at 298.15 K (vibrations below 60 cm^-1 counted as 60): 548.6 J/(mol K)
Rotational constants (GHz): 0.714, 0.473, 0.404